**Bonds broken and formed (calculated, gas phase, 298.15 K, bond dissociation enthalpies in kJ/mol, from a machine-learned potential, ±2 kJ/mol)**

CC(C)C(C)(C)CCl + chlorine, ClCl -> CC(C)(Cl)CCl + CC(C)Cl
Broken: C-C in CC(C)C(C)(C)CCl 337.7, Cl-Cl in chlorine, ClCl 242.0
Formed: C-Cl in CC(C)(Cl)CCl 344.7, C-Cl in CC(C)Cl 356.8
ΔH = 579.7 - 701.5 = -121.8 kJ/mol

COC(=O)C1CCCCC1Br + hydrogen peroxide, OO -> methyl hydroperoxide, COO + O=C(O)C1CCCCC1Br
Broken: O-C in COC(=O)C1CCCCC1Br 422.1, O-O in hydrogen peroxide, OO 209.5
Formed: O-O in methyl hydroperoxide, COO 184.3, C-O in O=C(O)C1CCCCC1Br 457.9
ΔH = 631.6 - 642.2 = -10.6 kJ/mol